Effects of one substituent (computed, isolated molecules, 298.15 K, from a machine-learned potential, ±0.02 eV)

Bond dissociation enthalpy:

| substituent | molecule | product | bond dissociation enthalpy (eV) |
| --- | --- | --- | --- |
| phenyl | COc1ncccc1-c1ccccc1 | COc1n[c]ccc1-c1ccccc1 + [H] | 4.691 |
| tert-butyl | COc1ncccc1C(C)(C)C | COc1n[c]ccc1C(C)(C)C + [H] | 4.692 |
| methylthio | COc1ncccc1SC | COc1n[c]ccc1SC + [H] | 4.696 |
| methyl | COc1ncccc1C | COc1n[c]ccc1C + [H] | 4.698 |
| acetoxy | COc1ncccc1OC(C)=O | COc1n[c]ccc1OC(C)=O + [H] | 4.722 |

| substituent | molecule | product | bond dissociation enthalpy (eV) |
| --- | --- | --- | --- |
| H | COC(=O)COC(=O)CN | COC(=O)C[O] + NC[C]=O | 4.400 |
| methoxy | COC(=O)COC(=O)C(N)OC | COC(=O)C[O] + COC(N)[C]=O | 4.403 |
| fluoro | COC(=O)COC(=O)C(N)F | COC(=O)C[O] + NC(F)[C]=O | 4.415 |
| dimethylamino | COC(=O)COC(=O)C(N)N(C)C | COC(=O)C[O] + CN(C)C(N)[C]=O | 4.429 |
| phenyl | COC(=O)COC(=O)C(N)c1ccccc1 | COC(=O)C[O] + NC([C]=O)c1ccccc1 | 4.436 |

Proton affinity:

| substituent | molecule | product | proton affinity (eV) |
| --- | --- | --- | --- |
| carbamoyl | CN(CC(N)=O)C(=O)CO | CN(CC(N)=O)C(=[OH+])CO | 9.445 |
| vinyl | C=CCN(C)C(=O)CO | C=CCN(C)C(=[OH+])CO | 9.477 |
| methyl | CCN(C)C(=O)CO | CCN(C)C(=[OH+])CO | 9.503 |
| phenyl | CN(Cc1ccccc1)C(=O)CO | CN(Cc1ccccc1)C(=[OH+])CO | 9.523 |
| hydroxymethyl | CN(CCO)C(=O)CO | CN(CCO)C(=[OH+])CO | 9.608 |